Bond dissociation enthalpies (calculated, isolated molecules, 298.15 K, some bonds left out, ±0.5 kcal/mol):

CCC(C)C(F)(F)F

bond  radicals formed                            bond dissociation enthalpy (kcal/mol)
C-C   methyl radical, [CH3] + [CH2]C(C)C(F)(F)F  90.1
C-C   ethyl radical, [CH2]C + C[CH]C(F)(F)F      89.4
C-C   CC[CH]C(F)(F)F + methyl radical, [CH3]     90.8
C-C   C[CH]CC + F[C](F)F                         99.9
C-F   CCC(C)[C](F)F + fluorine atom, [F]         127.5
C-H   [CH2]CC(C)C(F)(F)F + hydrogen atom, [H]    101.2
C-H   C[CH]C(C)C(F)(F)F + hydrogen atom, [H]     99.0
C-H   CC[C](C)C(F)(F)F + hydrogen atom, [H]      99.0
C-H   [CH2]C(CC)C(F)(F)F + hydrogen atom, [H]    102.5

FCCOC(F)(F)F

bond  radicals formed                       bond dissociation enthalpy (kcal/mol)
C-F   fluorine atom, [F] + [CH2]COC(F)(F)F  112.0
C-C   [CH2]F + [CH2]OC(F)(F)F               91.4
C-O   [CH2]CF + [O]C(F)(F)F                 98.0
C-O   [O]CCF + F[C](F)F                     104.8
C-F   FCCO[C](F)F + fluorine atom, [F]      128.1
C-H   F[CH]COC(F)(F)F + hydrogen atom, [H]  100.2
C-H   FC[CH]OC(F)(F)F + hydrogen atom, [H]  98.7

CC(C)CC=CCOO

bond  radicals formed                          bond dissociation enthalpy (kcal/mol)
C-C   methyl radical, [CH3] + C[CH]CC=CCOO     89.0
C-C   isopropyl radical, C[CH]C + [CH2]C=CCOO  73.8
C-C   [CH2]C(C)C + [CH]=CCOO                   102.3
C-O   [CH2]C=CCC(C)C + [O]O                    55.6
O-O   CC(C)CC=CC[O] + hydroxyl radical, [OH]   44.9
C-H   [CH2]C(C)CC=CCOO + hydrogen atom, [H]    102.0
C-H   C[C](C)CC=CCOO + hydrogen atom, [H]      97.4
C-H   CC(C)[CH]C=CCOO + hydrogen atom, [H]     86.0
C-H   CC(C)C[C]=CCOO + hydrogen atom, [H]      108.2
C-H   CC(C)CC=[C]COO + hydrogen atom, [H]      109.8
O-H   CC(C)CC=CCO[O] + hydrogen atom, [H]      85.7